Computed bond strengths (gas phase, 298.15 K, some bonds left out, machine-learned potential, ±0.02 eV)

**O=C(CO)C(O)Cc1ccccc1**

bond  radicals formed                                   bond dissociation enthalpy (eV)
C-H   O=C(CO)C(O)Cc1[c]cccc1 + hydrogen atom, [H]       4.909
C-H   O=C(CO)C(O)Cc1cc[c]cc1 + hydrogen atom, [H]       4.902
C-H   O=C(CO)C(O)Cc1c[c]ccc1 + hydrogen atom, [H]       4.888
O-H   [O]CC(=O)C(O)Cc1ccccc1 + hydrogen atom, [H]       4.694
O-H   [O]C(Cc1ccccc1)C(=O)CO + hydrogen atom, [H]       4.629
C-C   [CH2]C(O)C(=O)CO + phenyl radical, [c]1ccccc1     4.504
C-H   O=C(CO)C(O)[CH]c1ccccc1 + hydrogen atom, [H]      3.868
C-O   [CH2]C(=O)C(O)Cc1ccccc1 + hydroxyl radical, [OH]  3.835
C-O   O=C([CH]Cc1ccccc1)CO + hydroxyl radical, [OH]     3.795
C-C   O=[C]C(O)Cc1ccccc1 + [CH2]O                       3.634
C-C   O=[C]CO + O[CH]Cc1ccccc1                          3.601
C-H   O=C([CH]O)C(O)Cc1ccccc1 + hydrogen atom, [H]      3.471
C-H   O=C(CO)[C](O)Cc1ccccc1 + hydrogen atom, [H]       3.414
C-C   O=C([CH]O)CO + benzyl radical, [CH2]c1ccccc1      2.615

**O=C(CO)C(O)OC(F)(F)F**

bond  radicals formed                                   bond dissociation enthalpy (eV)
C-F   O=C(CO)C(O)O[C](F)F + fluorine atom, [F]          5.534
O-H   [O]CC(=O)C(O)OC(F)(F)F + hydrogen atom, [H]       4.685
O-H   [O]C(OC(F)(F)F)C(=O)CO + hydrogen atom, [H]       4.652
C-O   O=C([CH]OC(F)(F)F)CO + hydroxyl radical, [OH]     3.919
C-O   [CH2]C(=O)C(O)OC(F)(F)F + hydroxyl radical, [OH]  3.780
C-C   O=[C]C(O)OC(F)(F)F + [CH2]O                       3.732
C-H   O=C(CO)[C](O)OC(F)(F)F + hydrogen atom, [H]       3.669
C-C   O=[C]CO + O[CH]OC(F)(F)F                          3.593
C-O   O=C([CH]O)CO + [O]C(F)(F)F                        3.541
C-H   O=C([CH]O)C(O)OC(F)(F)F + hydrogen atom, [H]      3.431

**O=C(CO)C(O)c1ccc(C(F)(F)F)cc1**

bond  radicals formed                                            bond dissociation enthalpy (eV)
C-F   O=C(CO)C(O)c1ccc([C](F)F)cc1 + fluorine atom, [F]          5.149
C-H   O=C(CO)C(O)c1c[c]c(C(F)(F)F)cc1 + hydrogen atom, [H]       4.954
C-H   O=C(CO)C(O)c1[c]cc(C(F)(F)F)cc1 + hydrogen atom, [H]       4.912
C-C   O=C(CO)C(O)c1cc[c]cc1 + F[C](F)F                           4.780
O-H   [O]CC(=O)C(O)c1ccc(C(F)(F)F)cc1 + hydrogen atom, [H]       4.693
O-H   [O]C(C(=O)CO)c1ccc(C(F)(F)F)cc1 + hydrogen atom, [H]       4.663
C-O   [CH2]C(=O)C(O)c1ccc(C(F)(F)F)cc1 + hydroxyl radical, [OH]  3.833
C-C   O=[C]C(O)c1ccc(C(F)(F)F)cc1 + [CH2]O                       3.676
C-C   O=C([CH]O)CO + FC(F)(F)c1cc[c]cc1                          3.657
C-H   O=C([CH]O)C(O)c1ccc(C(F)(F)F)cc1 + hydrogen atom, [H]      3.480
C-O   O=C([CH]c1ccc(C(F)(F)F)cc1)CO + hydroxyl radical, [OH]     3.430
C-H   O=C(CO)[C](O)c1ccc(C(F)(F)F)cc1 + hydrogen atom, [H]       3.240
C-C   O=[C]CO + O[CH]c1ccc(C(F)(F)F)cc1                          3.049

**O=C(CO)C(O)c1cccs1**

bond  radicals formed                                 bond dissociation enthalpy (eV)
C-H   O=C(CO)C(O)c1cc[c]s1 + hydrogen atom, [H]       5.120
C-H   O=C(CO)C(O)c1[c]ccs1 + hydrogen atom, [H]       5.037
C-H   O=C(CO)C(O)c1c[c]cs1 + hydrogen atom, [H]       5.012
O-H   [O]C(C(=O)CO)c1cccs1 + hydrogen atom, [H]       4.660
O-H   [O]CC(=O)C(O)c1cccs1 + hydrogen atom, [H]       4.640
C-C   O=C([CH]O)CO + [c]1cccs1                        3.828
C-O   [CH2]C(=O)C(O)c1cccs1 + hydroxyl radical, [OH]  3.810
C-C   O=[C]C(O)c1cccs1 + [CH2]O                       3.681
C-H   O=C([CH]O)C(O)c1cccs1 + hydrogen atom, [H]      3.488
C-O   O=C([CH]c1cccs1)CO + hydroxyl radical, [OH]     3.197
C-H   O=C(CO)[C](O)c1cccs1 + hydrogen atom, [H]       3.061
C-C   O=[C]CO + O[CH]c1cccs1                          3.021

**O=C(CO)CCl**

bond  radicals formed                         bond dissociation enthalpy (eV)
O-H   [O]CC(=O)CCl + hydrogen atom, [H]       4.701
C-H   O=C([CH]Cl)CO + hydrogen atom, [H]      3.876
C-O   [CH2]C(=O)CCl + hydroxyl radical, [OH]  3.856
C-C   O=[C]CCl + [CH2]O                       3.557
C-C   O=[C]CO + [CH2]Cl                       3.554
C-H   O=C([CH]O)CCl + hydrogen atom, [H]      3.454
C-Cl  [CH2]C(=O)CO + chlorine atom, [Cl]      3.268

**O=C(CO)COc1ccccc1**

bond  radicals formed                                bond dissociation enthalpy (eV)
C-H   O=C(CO)COc1cc[c]cc1 + hydrogen atom, [H]       4.938
C-H   O=C(CO)COc1c[c]ccc1 + hydrogen atom, [H]       4.892
C-H   O=C(CO)COc1[c]cccc1 + hydrogen atom, [H]       4.883
O-H   [O]CC(=O)COc1ccccc1 + hydrogen atom, [H]       4.733
C-O   [O]CC(=O)CO + phenyl radical, [c]1ccccc1       4.415
C-O   [CH2]C(=O)COc1ccccc1 + hydroxyl radical, [OH]  3.856
C-H   O=C([CH]Oc1ccccc1)CO + hydrogen atom, [H]      3.713
C-C   O=[C]COc1ccccc1 + [CH2]O                       3.611
C-C   O=[C]CO + [CH2]Oc1ccccc1                       3.576
C-H   O=C([CH]O)COc1ccccc1 + hydrogen atom, [H]      3.469
C-O   [CH2]C(=O)CO + phenoxy radical, [O]c1ccccc1    2.553

**O=C(CO)C[N+](=O)[O-]**

bond  radicals formed                                   bond dissociation enthalpy (eV)
O-H   [O]CC(=O)C[N+](=O)[O-] + hydrogen atom, [H]       4.655
C-H   O=C([CH][N+](=O)[O-])CO + hydrogen atom, [H]      4.136
C-O   [CH2]C(=O)C[N+](=O)[O-] + hydroxyl radical, [OH]  3.808
C-C   O=[C]C[N+](=O)[O-] + [CH2]O                       3.586
C-C   O=[C]CO + [CH2][N+](=O)[O-]                       3.521
C-H   O=C([CH]O)C[N+](=O)[O-] + hydrogen atom, [H]      3.438
C-N   [CH2]C(=O)CO + O=[N+][O-]                         2.152

**O=C(CO)Cc1ccc([N+](=O)[O-])cc1**

bond  radicals formed                                             bond dissociation enthalpy (eV)
C-H   O=C(CO)Cc1c[c]c([N+](=O)[O-])cc1 + hydrogen atom, [H]       5.016
C-H   O=C(CO)Cc1[c]cc([N+](=O)[O-])cc1 + hydrogen atom, [H]       4.929
O-H   [O]CC(=O)Cc1ccc([N+](=O)[O-])cc1 + hydrogen atom, [H]       4.641
C-C   [CH2]C(=O)CO + O=[N+]([O-])c1cc[c]cc1                       4.194
C-O   [CH2]C(=O)Cc1ccc([N+](=O)[O-])cc1 + hydroxyl radical, [OH]  3.889
C-H   O=C([CH]c1ccc([N+](=O)[O-])cc1)CO + hydrogen atom, [H]      3.623
C-C   O=[C]Cc1ccc([N+](=O)[O-])cc1 + [CH2]O                       3.579
C-H   O=C([CH]O)Cc1ccc([N+](=O)[O-])cc1 + hydrogen atom, [H]      3.483
C-N   O=C(CO)Cc1cc[c]cc1 + O=[N+][O-]                             3.177
C-C   O=[C]CO + [CH2]c1ccc([N+](=O)[O-])cc1                       3.150